Bond lengths and angles, computed (gas phase, atoms numbered as in the SMILES, hydrogens last)

C=CC[C@@H]1C(=O)NC(=O)[C@@H]1C(=C)C

| bond | length (Å) |
| --- | --- |
| C1=C2 | 1.331 |
| C2-C3 | 1.498 |
| C3-C4 | 1.523 |
| C4-C5 | 1.520 |
| C5=O6 | 1.204 |
| C5-N7 | 1.386 |
| N7-C8 | 1.386 |
| C8=O9 | 1.203 |
| C8-C10 | 1.527 |
| C10-C11 | 1.513 |
| C11=C12 | 1.333 |
| C11-C13 | 1.501 |
| C10-C4 | 1.546 |

| angle | value (degrees) |
| --- | --- |
| C1-C2-C3 | 124.7 |
| C2-C3-C4 | 111.5 |
| C3-C4-C5 | 114.3 |
| C3-C4-C10 | 118.4 |
| C5-C4-C10 | 104.0 |
| C4-C5-O6 | 128.1 |
| C4-C5-N7 | 106.5 |
| O6-C5-N7 | 125.3 |
| C5-N7-C8 | 114.2 |
| N7-C8-O9 | 125.0 |
| N7-C8-C10 | 107.1 |
| O9-C8-C10 | 127.8 |
| C8-C10-C11 | 108.9 |
| C8-C10-C4 | 103.0 |

C=CC[C@@H]1C(=O)NC(=O)[C@H]1C(=C)C

| bond | length (Å) |
| --- | --- |
| C1=C2 | 1.332 |
| C2-C3 | 1.497 |
| C3-C4 | 1.529 |
| C4-C5 | 1.520 |
| C5=O6 | 1.205 |
| C5-N7 | 1.383 |
| N7-C8 | 1.387 |
| C8=O9 | 1.203 |
| C8-C10 | 1.524 |
| C10-C11 | 1.503 |
| C11=C12 | 1.334 |
| C11-C13 | 1.499 |
| C10-C4 | 1.538 |

| angle | value (degrees) |
| --- | --- |
| C1-C2-C3 | 124.2 |
| C2-C3-C4 | 112.7 |
| C3-C4-C5 | 112.6 |
| C3-C4-C10 | 115.4 |
| C5-C4-C10 | 104.6 |
| C4-C5-O6 | 127.6 |
| C4-C5-N7 | 107.2 |
| O6-C5-N7 | 125.2 |
| C5-N7-C8 | 114.4 |
| N7-C8-O9 | 124.9 |
| N7-C8-C10 | 107.1 |
| O9-C8-C10 | 128.0 |
| C8-C10-C11 | 114.0 |
| C8-C10-C4 | 104.2 |

C=CC[C@@H]1C(=O)NC(=O)[C@@H]1C(C)C

| bond | length (Å) |
| --- | --- |
| C1=C2 | 1.332 |
| C2-C3 | 1.497 |
| C3-C4 | 1.524 |
| C4-C5 | 1.520 |
| C5=O6 | 1.205 |
| C5-N7 | 1.383 |
| N7-C8 | 1.386 |
| C8=O9 | 1.206 |
| C8-C10 | 1.522 |
| C10-C11 | 1.544 |
| C11-C12 | 1.526 |
| C11-C13 | 1.525 |
| C10-C4 | 1.543 |

| angle | value (degrees) |
| --- | --- |
| C1-C2-C3 | 124.8 |
| C2-C3-C4 | 112.0 |
| C3-C4-C5 | 113.3 |
| C3-C4-C10 | 119.4 |
| C5-C4-C10 | 104.2 |
| C4-C5-O6 | 128.1 |
| C4-C5-N7 | 106.5 |
| O6-C5-N7 | 125.4 |
| C5-N7-C8 | 114.2 |
| N7-C8-O9 | 124.4 |
| N7-C8-C10 | 107.3 |
| O9-C8-C10 | 128.2 |
| C8-C10-C11 | 109.6 |
| C8-C10-C4 | 103.1 |